Geometry (computed, isolated molecules, Å, at the energy minimum)

**NN[C@H]1S[C@H]2CCC[C@]2(CC2SCCCCCS2)[C@@H]1O, C14H26N2OS3**

Rotational constants (GHz): 0.401, 0.196, 0.161

46
NN[C@H]1S[C@H]2CCC[C@]2(CC2SCCCCCS2)[C@@H]1O C14H26N2OS3
H -0.662 -0.837 -0.034
N 1.669 2.001 -2.128
S -2.101 -0.097 1.754
S 3.056 2.244 0.305
N 2.096 3.306 -2.487
H 3.473 1.086 -1.768
C -4.017 -1.677 0.386
C 1.578 -1.211 1.588
C -0.939 0.139 0.363
H -4.101 -0.411 -1.881
S -1.611 1.076 -1.036
H -5.069 -1.680 0.083
H 3.059 -1.152 -1.910
H 0.169 0.961 2.017
H -2.079 0.313 -3.173
C 1.961 -0.665 2.995
C 1.911 -0.057 -0.788
C -3.165 -2.061 -0.820
H 0.732 2.074 -1.751
H 1.013 -0.214 -1.392
H 0.609 -1.712 1.602
H 2.646 -1.348 3.493
C 0.305 0.838 0.942
H 2.845 3.208 -3.161
C 2.620 0.731 2.781
C 2.544 1.293 -1.235
H -3.408 -1.632 -2.921
C 2.828 0.742 1.279
H 2.473 3.791 -1.675
H 3.678 0.094 1.054
H 3.554 0.838 3.329
H -3.827 0.485 0.246
H -3.907 -2.437 1.161
C -3.240 -1.073 -1.997
H -2.128 -2.198 -0.507
C -3.716 -0.312 0.983
H 0.387 1.847 0.537
H -4.413 -0.098 1.794
H 2.320 -1.921 1.232
H 1.082 -0.577 3.631
H 1.958 1.537 3.095
H -1.110 -0.873 -2.316
C -1.989 -0.231 -2.231
O 2.819 -1.131 -0.982
H -3.500 -3.042 -1.159
C 1.597 0.041 0.704

**NN[C@H]1S[C@H]2CCC[C@@]2(CC2SCCCCCS2)[C@H]1O, C14H26N2OS3**

Rotational constants (GHz): 0.622, 0.137, 0.131

46
NN[C@H]1S[C@H]2CCC[C@@]2(CC2SCCCCCS2)[C@H]1O C14H26N2OS3
H 0.166 1.683 -0.066
S -0.915 1.010 1.858
H 3.381 0.239 1.647
H -2.428 -0.398 2.934
H 4.434 -4.286 -2.104
H -4.225 3.884 1.250
H -3.341 2.077 2.983
H 3.963 -0.087 -0.682
H 1.333 1.072 -1.646
H 2.232 -4.019 -0.893
C -2.557 0.274 2.086
H 1.012 -1.002 1.595
C 1.035 -2.243 -1.194
O 0.714 -2.285 -2.565
N 3.350 -2.640 -1.916
H -0.762 -0.347 -1.598
N 4.578 -3.345 -1.762
H -1.938 3.127 1.004
C -4.506 1.751 1.173
C 1.921 0.185 -1.408
H 1.956 1.181 1.221
H 4.817 -3.402 -0.774
C -0.694 1.024 0.057
C -0.416 -0.352 -0.560
H -4.407 0.694 3.022
H -2.392 4.049 -0.430
C 1.729 -0.907 0.784
C -3.711 1.243 2.382
H 3.448 1.589 -0.684
C 2.363 -2.937 -0.895
C 1.048 -0.816 -0.603
H -4.682 3.264 -0.322
H 1.547 -2.425 -3.032
H 0.261 -2.800 -0.659
H -5.542 1.895 1.484
H -2.781 -0.342 1.214
C -2.585 3.134 0.127
S 2.760 -2.433 0.809
C -4.049 3.065 0.546
H 2.219 -0.225 -2.372
C 3.108 0.569 -0.511
C 2.590 0.347 0.908
H 3.593 -1.660 -1.894
S -2.084 1.722 -0.890
H -1.021 -1.096 -0.035
H -4.521 0.972 0.410

**NN[C@H]1S[C@H]2CCC[C@@]2(CC2SCCCCCS2)[C@@H]1O, C14H26N2OS3**

Rotational constants (GHz): 0.423, 0.177, 0.157

46
NN[C@H]1S[C@H]2CCC[C@@]2(CC2SCCCCCS2)[C@@H]1O C14H26N2OS3
C 0.677 0.010 3.018
H -1.415 -1.038 5.558
H -3.595 -1.014 1.888
H 0.506 -1.501 0.345
S -1.449 -2.007 1.491
N 3.501 -0.331 -1.890
H 1.933 -2.280 -2.076
C -0.297 0.175 4.193
H -3.128 -1.899 4.083
C -2.601 -0.985 3.805
H -2.274 0.150 1.994
C 2.220 0.134 -1.431
H 4.445 1.095 -0.818
C -0.377 -0.890 0.525
C -0.607 2.415 -2.852
H -0.718 -1.931 4.228
H -0.073 3.326 -3.120
H -0.868 1.098 4.062
C -0.688 1.388 -3.976
N 4.622 0.152 -1.151
C -1.082 0.122 -3.223
O 1.042 -1.937 -1.953
H 0.981 -1.030 2.901
H -0.929 -0.801 -3.782
H 2.136 -0.078 -0.365
S 0.116 0.618 1.404
S 1.878 1.910 -1.718
H -1.915 0.081 -0.619
H 3.643 -0.044 -2.852
C -0.226 0.138 -1.936
H 1.358 -0.391 -3.279
H -3.191 -0.154 4.205
H -1.398 1.660 -4.755
H -1.617 2.698 -2.544
H 0.293 1.271 -4.442
C -2.595 -0.850 2.285
H 0.323 0.326 5.079
C 1.116 -0.550 -2.219
H -1.401 -1.486 -1.214
H -0.305 1.988 -0.734
C -1.035 -0.539 -0.815
C 0.068 1.657 -1.700
H -2.141 0.176 -2.957
C -1.233 -1.004 4.482
H 4.726 -0.443 -0.341
H 1.574 0.595 3.216

**NN[C@H]1SCCN1B(O/C=N\c1ccccc1)OC(F)(F)F, C11H14BF3N4O2S**

Rotational constants (GHz): 0.359, 0.198, 0.148

36
NN[C@H]1SCCN1B(O/C=N\c1ccccc1)OC(F)(F)F C11H14BF3N4O2S
C -2.604 2.864 0.902
C -2.162 1.641 1.699
H -2.359 -0.088 -1.595
H -0.256 1.059 -0.914
C 2.408 -1.172 -1.152
C 1.326 -1.491 -3.708
C 1.705 -0.229 -3.258
H 1.578 0.634 -3.898
F -1.375 -0.503 3.583
H 0.904 -1.614 -4.695
H -1.959 1.906 2.731
N -1.133 -1.302 -0.502
O 1.261 0.397 0.707
S -2.194 2.496 -0.832
C 1.513 -2.596 -2.882
H 2.529 0.914 -1.635
C 2.064 -2.440 -1.615
H -2.939 0.877 1.668
N -0.962 1.146 1.043
C -1.204 1.039 -0.376
N 2.951 -1.066 0.150
H 1.240 -3.583 -3.228
F 0.357 -0.541 4.855
F -0.700 1.298 4.550
H -2.059 3.754 1.208
C -0.289 0.178 3.949
B 0.228 0.650 1.581
H -3.672 3.039 0.998
H 2.730 -0.262 2.013
H -0.582 -1.482 -1.337
N -1.980 -0.161 -0.657
O 0.530 0.433 2.930
C 2.243 -0.066 -1.987
C 2.362 -0.338 0.997
H 2.222 -3.292 -0.968
H -1.724 -2.100 -0.325